Tautomeric equilibria (computed, isolated molecules, 298.15 K, machine-learned potential, ±0.5 kcal/mol):

| tautomer A | tautomer B | ΔH (A to B) (kcal/mol) | ΔG (A to B) (kcal/mol) |
| --- | --- | --- | --- |
| C#CCC1C(O)=NC1CCl | C#CCC1C(=O)NC1CCl | -15.5 | -15.9 |
| C#CCC1=C(O)NC1CCl | C#CCC1C(=O)NC1CCl | -28.7 | -29.1 |